Bonds broken and formed, computed (isolated molecules, 298.15 K, bond dissociation enthalpies in kJ/mol, ±2 kJ/mol)

O=C(O)C1CCCC(C2CC2)C1 + F -> O=C(O)F + C1CCC(C2CC2)CC1: ΔH 32 kJ/mol
  broken: C-C in O=C(O)C1CCCC(C2CC2)C1 385, F-H in F 570
  formed: C-F in O=C(O)F 509, C-H in C1CCC(C2CC2)CC1 414

CN(C)CNC(=O)OCC#N + Cl -> CN(CCl)CNC(=O)OCC#N + [H][H]: ΔH 41 kJ/mol
  broken: C-H in CN(C)CNC(=O)OCC#N 386, Cl-H in Cl 431
  formed: C-Cl in CN(CCl)CNC(=O)OCC#N 341, H-H in [H][H] 435

Cc1cnnnc1 + N -> Cc1cnnnc1N + [H][H]: ΔH 12 kJ/mol
  broken: C-H in Cc1cnnnc1 446, N-H in N 449
  formed: C-N in Cc1cnnnc1N 448, H-H in [H][H] 435

N#CC1CCCC(C#N)N1 + S -> N#CC1CCCC(S)N1 + C#N: ΔH 35 kJ/mol
  broken: C-C in N#CC1CCCC(C#N)N1 467, S-H in S 380
  formed: C-S in N#CC1CCCC(S)N1 284, C-H in C#N 528